Computed reaction thermochemistry (gas phase, 298.15 K, ±0.03 eV)

{"reaction": "ON=Cc1ccsn1 + O[N+](=O)[O-] = O=[N+]([O-])c1csnc1C=NO + O", "type": "nitration of the aromatic ring with nitric acid", "delta_h_ev": -0.882, "gibbs_energy_of_reaction_ev": -0.833}
{"reaction": "ON=Cc1ccsn1 + O[N+](=O)[O-] = O=[N+]([O-])c1cc(C=NO)ns1 + O", "type": "nitration of the aromatic ring with nitric acid", "delta_h_ev": -0.978, "gibbs_energy_of_reaction_ev": -0.926}
{"reaction": "ON=Cc1ccsn1 + ClCl = ON=Cc1nscc1Cl + Cl", "type": "chlorination of the aromatic ring", "delta_h_ev": -1.024, "gibbs_energy_of_reaction_ev": -1.011}
{"reaction": "ON=Cc1ccsn1 + [H][H] = ONCc1ccsn1", "type": "hydrogenation of the C=N bond", "delta_h_ev": -0.528, "gibbs_energy_of_reaction_ev": -0.163}
{"reaction": "ON=Cc1ccsn1 + ClCl = ON=Cc1cc(Cl)sn1 + Cl", "type": "chlorination of the aromatic ring", "delta_h_ev": -1.080, "gibbs_energy_of_reaction_ev": -1.063}
{"reaction": "ON=Cc1cnc[nH]1 + C = C=NO + Cc1cnc[nH]1", "type": "exchange of groups with methane", "delta_h_ev": 0.480, "gibbs_energy_of_reaction_ev": 0.371}
{"reaction": "ON=Cc1cnc[nH]1 + ClCl = ON=Cc1cnc(Cl)[nH]1 + Cl", "type": "chlorination of the aromatic ring", "delta_h_ev": -1.179, "gibbs_energy_of_reaction_ev": -1.160}
{"reaction": "ON=Cc1cnc[nH]1 + ClCl = ON=Cc1[nH]cnc1Cl + Cl", "type": "chlorination of the aromatic ring", "delta_h_ev": -1.224, "gibbs_energy_of_reaction_ev": -1.203}
{"reaction": "ON=Cc1cnc[nH]1 + O[N+](=O)[O-] = O=[N+]([O-])c1nc[nH]c1C=NO + O", "type": "nitration of the aromatic ring with nitric acid", "delta_h_ev": -1.158, "gibbs_energy_of_reaction_ev": -1.098}
{"reaction": "ON=Cc1cnc[nH]1 + O[N+](=O)[O-] = O=[N+]([O-])c1ncc(C=NO)[nH]1 + O", "type": "nitration of the aromatic ring with nitric acid", "delta_h_ev": -1.092, "gibbs_energy_of_reaction_ev": -1.035}
{"reaction": "ON=Cc1cnc[nH]1 + [H][H] = ONCc1cnc[nH]1", "type": "hydrogenation of the C=N bond", "delta_h_ev": -0.465, "gibbs_energy_of_reaction_ev": -0.106}
{"reaction": "ON=Cc1cnco1 + O[N+](=O)[O-] = O=[N+]([O-])c1ncc(C=NO)o1 + O", "type": "nitration of the aromatic ring with nitric acid", "delta_h_ev": -0.809, "gibbs_energy_of_reaction_ev": -0.760}
{"reaction": "ON=Cc1cnco1 + ClCl = ON=Cc1cnc(Cl)o1 + Cl", "type": "chlorination of the aromatic ring", "delta_h_ev": -1.115, "gibbs_energy_of_reaction_ev": -1.095}
{"reaction": "ON=Cc1cnco1 + O[N+](=O)[O-] = O=[N+]([O-])c1ncoc1C=NO + O", "type": "nitration of the aromatic ring with nitric acid", "delta_h_ev": -0.985, "gibbs_energy_of_reaction_ev": -0.940}
{"reaction": "ON=Cc1cnco1 + C = C=NO + Cc1cnco1", "type": "exchange of groups with methane", "delta_h_ev": 0.272, "gibbs_energy_of_reaction_ev": 0.171}
{"reaction": "ON=Cc1cnco1 + ClCl = ON=Cc1ocnc1Cl + Cl", "type": "chlorination of the aromatic ring", "delta_h_ev": -1.094, "gibbs_energy_of_reaction_ev": -1.089}
{"reaction": "ON=Cc1cnco1 + [H][H] = ONCc1cnco1", "type": "hydrogenation of the C=N bond", "delta_h_ev": -0.526, "gibbs_energy_of_reaction_ev": -0.181}
{"reaction": "ON=Cc1cncs1 + ClCl = ON=Cc1cnc(Cl)s1 + Cl", "type": "chlorination of the aromatic ring", "delta_h_ev": -1.177, "gibbs_energy_of_reaction_ev": -1.158}
{"reaction": "ON=Cc1cncs1 + O[N+](=O)[O-] = O=[N+]([O-])c1ncsc1C=NO + O", "type": "nitration of the aromatic ring with nitric acid", "delta_h_ev": -1.051, "gibbs_energy_of_reaction_ev": -1.008}
{"reaction": "ON=Cc1cncs1 + C = C=NO + Cc1cncs1", "type": "exchange of groups with methane", "delta_h_ev": 0.353, "gibbs_energy_of_reaction_ev": 0.248}
{"reaction": "ON=Cc1cncs1 + ClCl = ON=Cc1scnc1Cl + Cl", "type": "chlorination of the aromatic ring", "delta_h_ev": -1.217, "gibbs_energy_of_reaction_ev": -1.195}
{"reaction": "ON=Cc1cncs1 + [H][H] = ONCc1cncs1", "type": "hydrogenation of the C=N bond", "delta_h_ev": -0.504, "gibbs_energy_of_reaction_ev": -0.152}
{"reaction": "ON=Cc1cncs1 + O[N+](=O)[O-] = O=[N+]([O-])c1ncc(C=NO)s1 + O", "type": "nitration of the aromatic ring with nitric acid", "delta_h_ev": -1.017, "gibbs_energy_of_reaction_ev": -0.961}